Isomers (calculated, gas phase, 298.15 K, from a machine-learned potential, ±0.5 kcal/mol)

**C5H10N2O2S**

isomer,relative enthalpy (kcal/mol)
CCNC(=S)NCC(=O)O,0.0
CC(=O)[C@H](N)C(=O)NCS,7.7
CSNC(=O)NCC(C)=O,8.8
CC(=O)CNC(=O)[C@H](N)S,8.9
CSCNC(=O)[C@H](N)C=O,16.2
CS[C@H](N)C(=O)NCC=O,18.2
C=C(C)NC(=O)N[S@](C)=O,29.4
C=CCNC(=O)N[S@](C)=O,35.5
N[C@H](C(=O)NCS)[C@@H]1CO1,37.4
C[S@](=O)NC(=O)NC1CC1,41.3
CSN1CC[C@H]([N+](=O)[O-])C1,92.5
CS[C@H]1CCN([N+](=O)[O-])C1,94.6

**C9H18N2O2**

isomer,relative enthalpy (kcal/mol)
CC(=O)N[C@H]1CC[C@H](CO)C[C@H]1N,0.0
C[C@H]1C[C@@H]([N+](=O)[O-])CC[C@@H]1N(C)C,78.0